**Vibrations (computed, gas phase, harmonic)**

**CS/C=C/C=C/C=C\c1ccc([N+](=O)[O-])cc1, C13H13NO2S**

Harmonic vibrations (cm^-1): 20, 24, 38, 57, 67, 91, 97, 132, 160, 176, 199, 244, 256, 278, 292, 341, 350, 414, 427, 464, 497, 523, 544, 604, 637, 690, 724, 739, 751, 782, 803, 815, 853, 859, 870, 883, 895, 941, 976, 982, 989, 999, 1001, 1022, 1033, 1097, 1122, 1134, 1173, 1199, 1204, 1224, 1258, 1306, 1317, 1325, 1336, 1343, 1360, 1384, 1429, 1452, 1478, 1491, 1532, 1578, 1601, 1642, 1644, 1656, 1666, 3051, 3139, 3141, 3145, 3147, 3155, 3157, 3167, 3172, 3189, 3206, 3234, 3235
Zero-point energy: 145.3 kcal/mol
Entropy at 298.15 K (vibrations below 60 cm^-1 counted as 60): 562.0 J/(mol K)
Rotational constants (GHz): 0.848, 0.116, 0.104

**CS/C=C/C=C\C=C/c1ccc([N+](=O)[O-])cc1, C13H13NO2S**

Harmonic vibrations (cm^-1): 17, 28, 42, 56, 66, 86, 112, 165, 182, 205, 231, 249, 260, 285, 306, 357, 382, 420, 442, 462, 523, 548, 559, 636, 639, 692, 727, 738, 757, 780, 796, 813, 838, 855, 867, 870, 890, 945, 974, 983, 986, 989, 999, 1011, 1027, 1034, 1122, 1134, 1150, 1200, 1213, 1236, 1267, 1286, 1322, 1332, 1344, 1357, 1384, 1400, 1432, 1475, 1475, 1491, 1532, 1578, 1591, 1639, 1643, 1651, 1665, 3044, 3132, 3152, 3154, 3155, 3162, 3174, 3185, 3189, 3199, 3205, 3234, 3235
Zero-point energy: 145.8 kcal/mol
Entropy at 298.15 K (vibrations below 60 cm^-1 counted as 60): 551.5 J/(mol K)
Rotational constants (GHz): 1.618, 0.106, 0.101

**CS/C=C/C=C/C=C\c1ccco1, C11H12OS**

Harmonic vibrations (cm^-1): 28, 40, 46, 82, 99, 119, 163, 188, 205, 242, 249, 292, 334, 432, 488, 490, 604, 616, 677, 738, 745, 761, 772, 803, 825, 856, 879, 888, 900, 941, 941, 973, 979, 998, 1019, 1032, 1092, 1106, 1171, 1184, 1206, 1241, 1249, 1305, 1307, 1322, 1332, 1359, 1428, 1432, 1477, 1491, 1523, 1581, 1622, 1652, 1669, 3049, 3137, 3138, 3143, 3150, 3152, 3157, 3182, 3205, 3258, 3269, 3292
Zero-point energy: 124.8 kcal/mol
Entropy at 298.15 K (vibrations below 60 cm^-1 counted as 60): 493.5 J/(mol K)
Rotational constants (GHz): 2.261, 0.189, 0.175